# Electron affinities of radicals (computed, gas phase, 298.15 K, ±0.6 kcal/mol)

| radical | anion | electron affinity (kcal/mol) |
| --- | --- | --- |
| CN(c1nc2c(s1)C(Br)CN2)c1ccncc1C([NH])=O | CN(c1nc2c(s1)C(Br)CN2)c1ccncc1C([NH-])=O | 81.7 |
| CN(c1nccc(C[NH])n1)c1nnc[nH]1 | CN(c1nccc(C[NH-])n1)c1nnc[nH]1 | 41.0 |
| CN(C1=NN=C[N]1)c1nccc(CN)n1 | CN(c1nccc(CN)n1)c1nnc[n-]1 | 68.9 |